# Reaction enthalpies from bond strengths (computed, gas phase, 298.15 K, bond dissociation enthalpies in kJ/mol, machine-learned potential, ±2 kJ/mol)

C1=C(c2cccs2)CC1C1CCC1 + [H][H] -> c1ccsc1 + C1=CC(C2CCC2)C1: ΔH 3.5 kJ/mol
  broken: C-C in C1=C(c2cccs2)CC1C1CCC1 525.6, H-H in [H][H] 435.4
  formed: C-H in c1ccsc1 493.2, C-H in C1=CC(C2CCC2)C1 464.3